## Enthalpies of homolysis of COC(=O)c1ccncc1S (calculated, gas phase, 298.15 K, machine-learned potential, ±0.02 eV)

| bond | radicals formed | enthalpy of homolysis (eV) |
| --- | --- | --- |
| S-H | COC(=O)c1ccncc1[S] + [H] | 3.695 |
| C-S | COC(=O)c1[c]cncc1 + [SH] | 3.836 |
| C-O | [CH3] + [O]C(=O)c1ccncc1S | 3.856 |
| C-H | [CH2]OC(=O)c1ccncc1S + [H] | 4.321 |
| C-O | C[O] + O=[C]c1ccncc1S | 4.372 |
| C-C | CO[C]=O + Sc1[c]ccnc1 | 4.590 |
| C-H | COC(=O)c1ccn[c]c1S + [H] | 4.667 |
| C-H | COC(=O)c1c[c]ncc1S + [H] | 4.727 |
| C-H | COC(=O)c1[c]cncc1S + [H] | 4.918 |